Reaction thermochemistry (calculated, gas phase, 298.15 K, ±0.7 kcal/mol):

reaction	type	reaction enthalpy (kcal/mol)	Gibbs energy of reaction (kcal/mol)
CS(=O)(=O)c1ccc(C#N)nn1 + chlorine (ClCl) -> N#Cc1ccc(S(=O)(=O)CCl)nn1 + hydrogen chloride (Cl)	chlorination of a saturated carbon	-22.6	-21.8
CS(=O)(=O)c1ccc(C#N)nn1 + nitric acid (O[N+](=O)[O-]) -> CS(=O)(=O)c1nnc(C#N)cc1[N+](=O)[O-] + water (O)	nitration of the aromatic ring with nitric acid	-15.4	-13.9
CS(=O)(=O)c1ccc(C#N)nn1 + chlorine (ClCl) -> CS(=O)(=O)c1nnc(C#N)cc1Cl + hydrogen chloride (Cl)	chlorination of the aromatic ring	-24.2	-23.5
CS(=O)(=O)c1ccc(C#N)nn1 + water (O) -> CS(=O)(=O)c1ccc(C(N)=O)nn1	addition of water to the C≡N bond	-27.4	-15.8
CS(=O)(=O)c1ccc(C#N)nn1 + methane (C) -> hydrogen cyanide (C#N) + Cc1ccc(S(C)(=O)=O)nn1	exchange of groups with methane	0.0	-1.1
CS(=O)(=O)c1ccc(C#N)nn1 + chlorine (ClCl) -> CS(=O)(=O)c1cc(Cl)c(C#N)nn1 + hydrogen chloride (Cl)	chlorination of the aromatic ring	-26.1	-25.5
CS(=O)(=O)c1ccc(C#N)nn1 + nitric acid (O[N+](=O)[O-]) -> CS(=O)(=O)c1cc([N+](=O)[O-])c(C#N)nn1 + water (O)	nitration of the aromatic ring with nitric acid	-17.7	-16.2
CC(N)C(F)F + methane (C) -> ethane (CC) + NCC(F)F	exchange of groups with methane	5.7	4.7
CC(N)C(F)F + chlorine (ClCl) -> CC(N)(Cl)C(F)F + hydrogen chloride (Cl)	chlorination of a saturated carbon	-32.7	-31.7
CC(N)C(F)F + chlorine (ClCl) -> CC(N)C(F)(F)Cl + hydrogen chloride (Cl)	chlorination of a saturated carbon	-31.0	-30.1
CC(=O)Oc1cccc(C=CCCl)c1 + hydrogen ([H][H]) -> CC(=O)Oc1cccc(CCCCl)c1	hydrogenation of the C=C bond	-28.5	-19.2
CC(=O)Oc1cccc(C=CCCl)c1 + water (O) -> CC(=O)Oc1cccc(C(O)CCCl)c1	addition of water to the C=C bond	-9.3	2.5
CC(=O)Oc1cccc(C=CCCl)c1 + hydrogen chloride (Cl) -> CC(=O)Oc1cccc(C(Cl)CCCl)c1	addition of hydrogen chloride to the C=C bond	-14.0	-2.5
CC(=O)Oc1cccc(C=CCCl)c1 + methane (C) -> C=Cc1cccc(OC(C)=O)c1 + chloroethane (CCCl)	exchange of groups with methane	4.0	1.8
CC(=O)Oc1cccc(C=CCCl)c1 + hydrogen chloride (Cl) -> CC(=O)Oc1cccc(CC(Cl)CCl)c1	addition of hydrogen chloride to the C=C bond	-14.9	-3.0
CC(=O)Oc1cccc(C=CCCl)c1 + hydrogen bromide (Br) -> CC(=O)Oc1cccc(C(Br)CCCl)c1	addition of hydrogen bromide to the C=C bond	-15.8	-4.0
CC(=O)Oc1cccc(C=CCCl)c1 + nitric acid (O[N+](=O)[O-]) -> CC(=O)Oc1ccc([N+](=O)[O-])c(C=CCCl)c1 + water (O)	nitration of the aromatic ring with nitric acid	-26.9	-25.2
CC(=O)Oc1cccc(C=CCCl)c1 + chlorine (ClCl) -> O=C(CCl)Oc1cccc(C=CCCl)c1 + hydrogen chloride (Cl)	chlorination of a saturated carbon	-22.7	-21.7
N#Cc1ccc(C2COCO2)cc1 + chlorine (ClCl) -> N#Cc1ccc(C2OCOC2Cl)cc1 + hydrogen chloride (Cl)	chlorination of a saturated carbon	-32.8	-31.8
N#Cc1ccc(C2COCO2)cc1 + nitric acid (O[N+](=O)[O-]) -> N#Cc1ccc(C2COCO2)cc1[N+](=O)[O-] + water (O)	nitration of the aromatic ring with nitric acid	-23.4	-21.7
N#Cc1ccc(C2COCO2)cc1 + chlorine (ClCl) -> N#Cc1ccc(C2COCO2)c(Cl)c1 + hydrogen chloride (Cl)	chlorination of the aromatic ring	-29.1	-28.1
N#Cc1ccc(C2COCO2)cc1 + chlorine (ClCl) -> N#Cc1ccc(C2COCO2)cc1Cl + hydrogen chloride (Cl)	chlorination of the aromatic ring	-27.3	-26.4
N#Cc1ccc(C2COCO2)cc1 + nitric acid (O[N+](=O)[O-]) -> N#Cc1ccc(C2COCO2)c([N+](=O)[O-])c1 + water (O)	nitration of the aromatic ring with nitric acid	-27.0	-24.8
N#Cc1ccc(C2COCO2)cc1 + water (O) -> NC(=O)c1ccc(C2COCO2)cc1	addition of water to the C≡N bond	-17.6	-6.2
N#Cc1ccc(C2COCO2)cc1 + methane (C) -> hydrogen cyanide (C#N) + Cc1ccc(C2COCO2)cc1	exchange of groups with methane	8.9	7.7
N#Cc1ccc(C2COCO2)cc1 + chlorine (ClCl) -> N#Cc1ccc(C2(Cl)COCO2)cc1 + hydrogen chloride (Cl)	chlorination of a saturated carbon	-32.0	-31.4
CCC1CC(=O)N(C(N)=O)C1 + water (O) -> CCC1CC(=O)N(C(=O)O)C1 + ammonia (N)	hydrolysis of the C(=O)-N bond	2.8	3.4
CCC1CC(=O)N(C(N)=O)C1 + chlorine (ClCl) -> CCC1CC(=O)N(C(N)=O)C1Cl + hydrogen chloride (Cl)	chlorination of a saturated carbon	-31.0	-29.9
CCC1CC(=O)N(C(N)=O)C1 + methane (C) -> ethane (CC) + CC1CC(=O)N(C(N)=O)C1	exchange of groups with methane	2.8	2.0
CCC1CC(=O)N(C(N)=O)C1 + chlorine (ClCl) -> CCC1(Cl)CC(=O)N(C(N)=O)C1 + hydrogen chloride (Cl)	chlorination of a saturated carbon	-31.2	-30.2
CC(=O)Nc1ccc(N(C)C)cn1 + chlorine (ClCl) -> CC(=O)Nc1ccc(N(C)C)c(Cl)n1 + hydrogen chloride (Cl)	chlorination of the aromatic ring	-29.5	-28.4
CC(=O)Nc1ccc(N(C)C)cn1 + chlorine (ClCl) -> CN(C)c1ccc(NC(=O)CCl)nc1 + hydrogen chloride (Cl)	chlorination of a saturated carbon	-26.6	-25.5
CC(=O)Nc1ccc(N(C)C)cn1 + nitric acid (O[N+](=O)[O-]) -> CC(=O)Nc1ccc(N(C)C)c([N+](=O)[O-])n1 + water (O)	nitration of the aromatic ring with nitric acid	-25.6	-24.1
CC(=O)Nc1ccc(N(C)C)cn1 + water (O) -> acetic acid (CC(=O)O) + CN(C)c1ccc(N)nc1	hydrolysis of the C(=O)-N bond	3.1	1.7
CC(=O)Nc1ccc(N(C)C)cn1 + chlorine (ClCl) -> CC(=O)Nc1ccc(N(C)CCl)cn1 + hydrogen chloride (Cl)	chlorination of a saturated carbon	-33.1	-32.3
CC(=O)Nc1ccc(N(C)C)cn1 + chlorine (ClCl) -> CC(=O)Nc1ncc(N(C)C)cc1Cl + hydrogen chloride (Cl)	chlorination of the aromatic ring	-25.3	-24.1
CC(=O)Nc1ccc(N(C)C)cn1 + methane (C) -> ethane (CC) + CN(C)c1ccc(NC=O)nc1	exchange of groups with methane	8.6	8.4
CC(=O)Nc1ccc(N(C)C)cn1 + nitric acid (O[N+](=O)[O-]) -> CC(=O)Nc1cc([N+](=O)[O-])c(N(C)C)cn1 + water (O)	nitration of the aromatic ring with nitric acid	-23.4	-21.8
COOCC(=O)OCBr + water (O) -> COOCC(=O)O + OCBr	hydrolysis of the C(=O)-O bond	-0.2	-1.6
COOCC(=O)OCBr + hydrogen chloride (Cl) -> COOCC(=O)OCCl + hydrogen bromide (Br)	exchange of bromine for chlorine	2.1	2.0
COOCC(=O)OCBr + methane (C) -> CCOOC + O=COCBr	exchange of groups with methane	8.1	5.2
COOCC(=O)OCBr + chlorine (ClCl) -> COOCC(=O)OC(Cl)Br + hydrogen chloride (Cl)	chlorination of a saturated carbon	-25.2	-24.3
COOCC(=O)OCBr + methane (C) -> CC(=O)OCBr + COOC	exchange of groups with methane	3.2	0.0
COOCC(=O)OCBr + chlorine (ClCl) -> O=C(COOCCl)OCBr + hydrogen chloride (Cl)	chlorination of a saturated carbon	-29.1	-28.2
COOCC(=O)OCBr + hydrogen ([H][H]) -> methanol (CO) + O=C(CO)OCBr	reduction of the peroxide with hydrogen	-70.3	-74.2
COOCC(=O)OCBr + ammonia (N) -> COOCC(=O)OCN + hydrogen bromide (Br)	exchange of bromine for amino	-3.7	-3.1
C=Cc1nc(CO)co1 + water (O) -> CC(O)c1nc(CO)co1	addition of water to the C=C bond	-9.1	1.9
C=Cc1nc(CO)co1 + 1,3-butadiene (C=CC=C) -> OCc1coc(C2CC=CCC2)n1	Diels-Alder reaction with 1,3-butadiene	-37.9	-23.3
C=Cc1nc(CO)co1 + nitric acid (O[N+](=O)[O-]) -> C=Cc1nc(CO)c([N+](=O)[O-])o1 + water (O)	nitration of the aromatic ring with nitric acid	-24.0	-22.1
C=Cc1nc(CO)co1 + chlorine (ClCl) -> C=Cc1nc(C(O)Cl)co1 + hydrogen chloride (Cl)	chlorination of a saturated carbon	-32.4	-31.5
C=Cc1nc(CO)co1 + bromine (BrBr) -> OCc1coc(C(Br)CBr)n1	addition of bromine to the C=C bond	-23.3	-12.2
C=Cc1nc(CO)co1 + water (O) -> OCCc1nc(CO)co1	addition of water to the C=C bond	-9.2	2.2
C=Cc1nc(CO)co1 + hydrogen bromide (Br) -> OCc1coc(CCBr)n1	addition of hydrogen bromide to the C=C bond	-14.2	-3.5
C=Cc1nc(CO)co1 + chlorine (ClCl) -> C=Cc1nc(CO)c(Cl)o1 + hydrogen chloride (Cl)	chlorination of the aromatic ring	-25.7	-25.2
Cc1ccc(CCCC=O)cc1 + hydroxylamine (NO) -> Cc1ccc(CCCC=NO)cc1 + water (O)	oxime formation	-12.0	-11.1
Cc1ccc(CCCC=O)cc1 + chlorine (ClCl) -> Cc1ccc(CC(Cl)CC=O)cc1 + hydrogen chloride (Cl)	chlorination of a saturated carbon	-30.5	-29.6
Cc1ccc(CCCC=O)cc1 + methane (C) -> formaldehyde (C=O) + CCCCc1ccc(C)cc1	exchange of groups with methane	11.5	9.6
Cc1ccc(CCCC=O)cc1 + chlorine (ClCl) -> O=CCCCc1ccc(CCl)cc1 + hydrogen chloride (Cl)	chlorination of a saturated carbon	-27.5	-26.4
Cc1ccc(CCCC=O)cc1 + hydrogen cyanide (C#N) -> Cc1ccc(CCCC(O)C#N)cc1	addition of hydrogen cyanide to the carbonyl group	-12.7	-1.6
Cc1ccc(CCCC=O)cc1 + nitric acid (O[N+](=O)[O-]) -> Cc1ccc(CCCC=O)c([N+](=O)[O-])c1 + water (O)	nitration of the aromatic ring with nitric acid	-29.3	-27.6
Cc1ccc(CCCC=O)cc1 + chlorine (ClCl) -> Cc1ccc(CCCC=O)c(Cl)c1 + hydrogen chloride (Cl)	chlorination of the aromatic ring	-30.3	-29.5
Cc1ccc(CCCC=O)cc1 + methanol (CO) -> COC(O)CCCc1ccc(C)cc1	addition of methanol to the carbonyl group	-11.3	1.5
C=CN1CCN(N(C)C)CC1 + 1,3-butadiene (C=CC=C) -> CN(C)N1CCN(C2CC=CCC2)CC1	Diels-Alder reaction with 1,3-butadiene	-33.8	-18.9
C=CN1CCN(N(C)C)CC1 + water (O) -> CN(C)N1CCN(CCO)CC1	addition of water to the C=C bond	-5.7	5.6
C=CN1CCN(N(C)C)CC1 + chlorine (ClCl) -> C=CN1CCN(N(C)CCl)CC1 + hydrogen chloride (Cl)	chlorination of a saturated carbon	-32.8	-32.5
C=CN1CCN(N(C)C)CC1 + chlorine (ClCl) -> C=CN1CCN(N(C)C)C(Cl)C1 + hydrogen chloride (Cl)	chlorination of a saturated carbon	-34.0	-33.4
C=CN1CCN(N(C)C)CC1 + hydrogen bromide (Br) -> CC(Br)N1CCN(N(C)C)CC1	addition of hydrogen bromide to the C=C bond	-17.7	-7.1
C=CN1CCN(N(C)C)CC1 + hydrogen bromide (Br) -> CN(C)N1CCN(CCBr)CC1	addition of hydrogen bromide to the C=C bond	-11.1	-0.2
C=CN1CCN(N(C)C)CC1 + hydrogen ([H][H]) -> CCN1CCN(N(C)C)CC1	hydrogenation of the C=C bond	-25.3	-16.8
C=CN1CCN(N(C)C)CC1 + hydrogen chloride (Cl) -> CC(Cl)N1CCN(N(C)C)CC1	addition of hydrogen chloride to the C=C bond	-17.3	-6.6
NCC1CCCC1Cl + water (O) -> NCC1CCCC1O + hydrogen chloride (Cl)	exchange of chlorine for hydroxyl	4.0	4.7
NCC1CCCC1Cl + methane (C) -> CC1CCCC1Cl + methylamine (CN)	exchange of groups with methane	5.3	3.4
NCC1CCCC1Cl -> NCC1C=CCC1 + hydrogen chloride (Cl)	loss of hydrogen chloride	15.0	4.5
NCC1CCCC1Cl -> NCC1=CCCC1 + hydrogen chloride (Cl)	loss of hydrogen chloride	13.8	2.9
NCC1CCCC1Cl + chlorine (ClCl) -> NCC1CCC(Cl)C1Cl + hydrogen chloride (Cl)	chlorination of a saturated carbon	-30.2	-29.5
NCC1CCCC1Cl + chlorine (ClCl) -> NC(Cl)C1CCCC1Cl + hydrogen chloride (Cl)	chlorination of a saturated carbon	-35.6	-34.8
CCC(=O)CCN + chlorine (ClCl) -> CCC(=O)C(Cl)CN + hydrogen chloride (Cl)	chlorination of a saturated carbon	-27.5	-26.6
CCC(=O)CCN + chlorine (ClCl) -> CC(Cl)C(=O)CCN + hydrogen chloride (Cl)	chlorination of a saturated carbon	-28.0	-27.0
CCC(=O)CCN + hydroxylamine (NO) -> CCC(CCN)=NO + water (O)	oxime formation	-8.6	-7.0
CCC(=O)CCN + hydrogen ([H][H]) -> CCC(O)CCN	hydrogenation of the C=O bond	-14.8	-5.2
CCC(=O)CCN + methylamine (CN) -> CCC(CCN)=NC + water (O)	imine formation with methylamine	1.3	2.7
CCC(=O)CCN + methane (C) -> CCC(=O)CC + methylamine (CN)	exchange of groups with methane	5.7	3.8
CCC(=O)CCN + methanol (CO) -> CCC(O)(CCN)OC	addition of methanol to the carbonyl group	-10.4	4.0
CCC(=O)CCN + hydrogen cyanide (C#N) -> CCC(O)(C#N)CCN	addition of hydrogen cyanide to the carbonyl group	-13.5	-1.3